Calculated isomers (gas phase, 298.15 K, from a machine-learned potential, ±1.2 kJ/mol):

C8H8BN5O2:

isomer: ΔH relative to the lowest isomer listed (kJ/mol)
OB(O/C=C\c1cn[nH]n1)c1ccnnc1: 0.0
OB(O/C=C/c1cn[nH]n1)c1ccnnc1: 3.2

C4H5NOS:

OCc1ccsn1: 0.0
N#CCC(=O)CS: 10.0
N#CCC(=S)CO: 69.0